Computed conformers (gas phase, atoms numbered as in the SMILES, hydrogens last, ±0.1 kcal/mol):

CN1C[C@H](B(O)O)[C@H](Cl)[C@]2(C(=O)N[C@]3(C)C[N@]3C)CCC[C@H]12:

conformer,shape,relative energy (kcal/mol)
1,C3-C4-B5-O6 -180°; C4-B5-O6-H29 179°; C4-B5-O7-H30 -5°; C8-C10-C11-O12 -5°; C10-C11-N13-C14 -171°; C1 on N2 equatorial; B5 on C4 equatorial; Cl9 on C8 axial; C11 on C10 axial; C19 on C10 equatorial; C21 on C22 axial,0.00
2,C3-C4-B5-O6 168°; C4-B5-O6-H29 -2°; C4-B5-O7-H30 -6°; C8-C10-C11-O12 -12°; C10-C11-N13-C14 177°; C1 on N2 equatorial; B5 on C4 equatorial; Cl9 on C8 axial; C11 on C10 axial; C19 on C10 equatorial; C21 on C22 axial,0.25
3,C3-C4-B5-O6 -98°; C4-B5-O6-H29 2°; C4-B5-O7-H30 -177°; C8-C10-C11-O12 -29°; C10-C11-N13-C14 175°,0.88
4,C3-C4-B5-O6 140°; C4-B5-O6-H29 2°; C4-B5-O7-H30 -11°; C8-C10-C11-O12 131°; C10-C11-N13-C14 -170°; hydrogen bond O7-H···N2 2.11 Å,3.19
5,C3-C4-B5-O6 -52°; C4-B5-O6-H29 180°; C4-B5-O7-H30 179°; C8-C10-C11-O12 22°; C10-C11-N13-C14 -166°,9.46

CN1C[C@H](B(O)O)[C@H](Cl)[C@]2(C(=O)N[C@]3(C)C[N@@]3C)CCC[C@@H]12:

conformer,shape,relative energy (kcal/mol)
1,C3-C4-B5-O6 -124°; C4-B5-O6-H29 11°; C4-B5-O7-H30 180°; C8-C10-C11-O12 -71°; C10-C11-N13-C14 -164°; C1 on N2 equatorial; B5 on C4 equatorial; Cl9 on C8 axial; C11 on C10 axial; C19 on C10 equatorial; C21 on C22 equatorial; hydrogen bond N13-H···N2 1.93 Å,0.00
2,C3-C4-B5-O6 10°; C4-B5-O6-H29 178°; C4-B5-O7-H30 3°; C8-C10-C11-O12 -70°; C10-C11-N13-C14 -163°; C1 on N2 equatorial; B5 on C4 equatorial; Cl9 on C8 axial; C11 on C10 axial; C19 on C10 equatorial; C21 on C22 equatorial; hydrogen bond N13-H···N2 1.93 Å,0.42
3,C3-C4-B5-O6 -81°; C4-B5-O6-H29 -5°; C4-B5-O7-H30 6°; C8-C10-C11-O12 -69°; C10-C11-N13-C14 -159°; C1 on N2 equatorial; B5 on C4 equatorial; Cl9 on C8 axial; C11 on C10 axial; C19 on C10 equatorial; C21 on C22 equatorial; hydrogen bond N13-H···N2 1.93 Å,2.19
4,C3-C4-B5-O6 6°; C4-B5-O6-H29 179°; C4-B5-O7-H30 178°; C8-C10-C11-O12 -79°; C10-C11-N13-C14 176°; C1 on N2 equatorial; B5 on C4 equatorial; Cl9 on C8 axial; C11 on C10 axial; C19 on C10 equatorial; C21 on C22 equatorial; hydrogen bond N13-H···N2 1.96 Å,3.18

CN1C[C@H](B(O)O)[C@H](Cl)[C@]2(C(=O)N[C@@]3(C)C[N@@]3C)CCC[C@@H]12:

conformer,shape,relative energy (kcal/mol)
1,C3-C4-B5-O6 7°; C4-B5-O6-H29 179°; C4-B5-O7-H30 179°; C8-C10-C11-O12 -76°; C10-C11-N13-C14 -172°; C1 on N2 equatorial; B5 on C4 equatorial; Cl9 on C8 axial; C11 on C10 axial; C19 on C10 equatorial; C21 on C22 equatorial; hydrogen bond N13-H···N2 1.93 Å,0.00
2,C3-C4-B5-O6 -177°; C4-B5-O6-H29 178°; C4-B5-O7-H30 179°; C8-C10-C11-O12 -80°; C10-C11-N13-C14 175°; C1 on N2 equatorial; B5 on C4 equatorial; Cl9 on C8 axial; C11 on C10 axial; C19 on C10 equatorial; C21 on C22 equatorial; hydrogen bond N13-H···N2 1.92 Å,0.87
3,C3-C4-B5-O6 -108°; C4-B5-O6-H29 5°; C4-B5-O7-H30 3°; C8-C10-C11-O12 -76°; C10-C11-N13-C14 176°; C1 on N2 equatorial; B5 on C4 equatorial; Cl9 on C8 axial; C11 on C10 axial; C19 on C10 equatorial; C21 on C22 equatorial; hydrogen bond N13-H···N2 1.95 Å,1.37
4,C3-C4-B5-O6 170°; C4-B5-O6-H29 1°; C4-B5-O7-H30 -7°; C8-C10-C11-O12 -73°; C10-C11-N13-C14 177°; C1 on N2 equatorial; B5 on C4 equatorial; Cl9 on C8 axial; C11 on C10 axial; C19 on C10 equatorial; C21 on C22 equatorial; hydrogen bond N13-H···N2 1.95 Å,1.94

COC(=O)c1cc(Oc2ccccc2)n[nH]1:

conformer,shape,relative energy (kcal/mol)
1,C1-O2-C3-O4 0°; O2-C3-C5-C6 1°; C6-C7-O8-C9 -48°; C7-O8-C9-C10 -33°,0.00
2,C1-O2-C3-O4 0°; O2-C3-C5-C6 -2°; C6-C7-O8-C9 -161°; C7-O8-C9-C10 -137°,0.07
3,C1-O2-C3-O4 0°; O2-C3-C5-C6 -1°; C6-C7-O8-C9 -114°; C7-O8-C9-C10 -168°,0.07